**Tautomers (computed, isolated molecules, 298.15 K, machine-learned potential, ±1.4 kJ/mol)**

| tautomer A | tautomer B | ΔH (A to B) (kJ/mol) | ΔG (A to B) (kJ/mol) |
| --- | --- | --- | --- |
| NC(=S)C=C(N)O | N=C(S)CC(N)=O | 14.9 | 11.6 |
| N=C(O)C=C(N)S | N=C(S)CC(N)=O | -51.8 | -54.3 |
| N=C(O)CC(=N)S | N=C(S)CC(N)=O | -56.1 | -56.9 |
| N=C(O)CC(N)=S | N=C(S)CC(N)=O | -15.0 | -18.1 |
| OC(O)=C1NC1CF | O=C(O)C1NC1CF | -170.8 | -166.2 |